Geometry and vibrations (computed, gas phase, Å, at the energy minimum)

**CS[C@H]1CC(=O)N(N)C1, C5H10N2OS**

Vibrational wavenumbers, cm⁻¹: 58, 85, 137, 142, 178, 184, 222, 279, 311, 359, 487, 515, 605, 669, 739, 775, 839, 918, 961, 977, 988, 1008, 1063, 1078, 1120, 1183, 1212, 1265, 1268, 1310, 1332, 1344, 1359, 1361, 1442, 1471, 1478, 1492, 1538, 1699, 1773, 3027, 3043, 3053, 3061, 3110, 3129, 3143, 3148, 3451, 3530
Zero-point energy: 98.5 kcal/mol
Entropy at 298.15 K (vibrations below 60 cm^-1 counted as 60): 413.5 J/(mol K)
Rotational constants (GHz): 3.121, 0.800, 0.664

19
CS[C@H]1CC(=O)N(N)C1
C 1.9510 -1.6748 -1.7607
S 1.6413 -1.6901 0.0133
C 0.0695 -0.8185 0.0454
C -0.4784 -0.7274 1.4713
C -1.2558 0.5728 1.4856
O -1.9528 1.0175 2.3751
N -0.9916 1.2172 0.3114
N -1.2760 2.5860 0.1746
C 0.1278 0.6438 -0.4132
H 2.1151 -0.6639 -2.1270
H 2.8505 -2.2609 -1.9307
H 1.1235 -2.1357 -2.2969
H -0.6408 -1.3588 -0.5819
H 0.3263 -0.6357 2.2043
H -1.1035 -1.5673 1.7592
H -2.1971 2.6688 -0.2402
H -1.3680 2.9509 1.1198
H -0.0119 0.7600 -1.4857
H 1.0709 1.1158 -0.1237

**O=C(/C=C(/O)[SiH3])CC1CCC1, C8H14O2Si**

Vibrational wavenumbers, cm⁻¹: 29, 48, 70, 109, 139, 175, 194, 260, 327, 331, 355, 403, 425, 470, 580, 588, 621, 638, 698, 717, 733, 774, 805, 845, 890, 892, 916, 937, 963, 968, 989, 1014, 1031, 1049, 1103, 1126, 1155, 1203, 1221, 1228, 1255, 1259, 1268, 1273, 1289, 1301, 1355, 1401, 1442, 1451, 1484, 1491, 1518, 1592, 1702, 2081, 2270, 2288, 3015, 3049, 3049, 3052, 3070, 3077, 3113, 3126, 3137, 3198, 3756
Zero-point energy: 127.8 kcal/mol
Entropy at 298.15 K (vibrations below 60 cm^-1 counted as 60): 456.0 J/(mol K)
Rotational constants (GHz): 2.513, 0.414, 0.372

25
O=C(/C=C(/O)[SiH3])CC1CCC1
O 0.0983 0.8897 -0.9547
C -0.2992 -0.2745 -0.8515
C -1.2489 -0.8041 -1.8149
C -1.6316 0.0646 -2.7719
O -2.5099 -0.3123 -3.7216
Si -0.9530 1.8377 -2.8115
C 0.1850 -1.1659 0.2588
C 1.0978 -0.4772 1.2438
C 0.5121 0.6007 2.1819
C 1.4347 0.0612 3.2971
C 1.5430 -1.2578 2.5002
H -1.6104 -1.8206 -1.7486
H -2.6571 0.4417 -4.3044
H 0.4581 1.9772 -3.1963
H -1.4260 2.7279 -1.7426
H -1.7180 2.2809 -4.0325
H -0.6961 -1.5715 0.7668
H 0.6796 -2.0254 -0.2063
H 1.9669 -0.0709 0.7258
H 0.6106 1.6389 1.8785
H -0.5358 0.3900 2.4032
H 2.3857 0.5910 3.3107
H 1.0403 0.0128 4.3089
H 2.5028 -1.7696 2.4723
H 0.7710 -1.9644 2.8088

**O=[N+]([O-])[C@H](O)c1ccnnn1, C4H4N4O3**

Vibrational wavenumbers, cm⁻¹: 48, 63, 103, 215, 237, 303, 335, 386, 465, 515, 523, 635, 686, 702, 760, 819, 851, 892, 906, 979, 1013, 1023, 1100, 1162, 1195, 1243, 1291, 1311, 1364, 1390, 1438, 1470, 1586, 1614, 1639, 3134, 3208, 3226, 3690
Zero-point energy: 62.2 kcal/mol
Entropy at 298.15 K (vibrations below 60 cm^-1 counted as 60): 397.9 J/(mol K)
Rotational constants (GHz): 2.227, 0.843, 0.714

15
O=[N+]([O-])[C@H](O)c1ccnnn1
O 1.1549 -1.7895 -2.0195
N 1.0159 -0.6123 -1.7831
O 0.5697 0.2418 -2.5361
C 1.3884 -0.1023 -0.3680
O 2.2423 -0.9488 0.2518
C 0.0637 0.0558 0.3467
C -0.8435 1.0655 0.0844
C -1.9988 1.0039 0.8346
N -2.2211 0.0350 1.7330
N -1.3152 -0.8992 1.9259
N -0.1793 -0.8929 1.2454
H 1.8622 0.8545 -0.5690
H 1.7124 -1.5730 0.7703
H -0.6604 1.8296 -0.6555
H -2.7912 1.7317 0.7392

**CC(=O)NC[C@H](Br)c1ccc(F)cc1, C10H11BrFNO**

Vibrational wavenumbers, cm⁻¹: 22, 26, 39, 57, 64, 82, 146, 185, 190, 270, 311, 358, 405, 421, 439, 450, 458, 528, 550, 605, 622, 656, 668, 736, 805, 830, 851, 864, 876, 958, 978, 991, 1015, 1034, 1059, 1074, 1115, 1144, 1178, 1211, 1228, 1269, 1277, 1286, 1322, 1335, 1352, 1403, 1409, 1452, 1464, 1480, 1494, 1548, 1554, 1644, 1659, 1746, 3059, 3067, 3121, 3137, 3141, 3154, 3187, 3188, 3219, 3219, 3654
Zero-point energy: 122.0 kcal/mol
Entropy at 298.15 K (vibrations below 60 cm^-1 counted as 60): 511.3 J/(mol K)
Rotational constants (GHz): 0.869, 0.267, 0.223

25
CC(=O)NC[C@H](Br)c1ccc(F)cc1
C 2.7310 3.3234 -1.2378
C 1.9124 2.0587 -1.2295
O 1.1544 1.7651 -2.1382
N 2.0755 1.2526 -0.1428
C 1.2255 0.1018 0.0332
C -0.2006 0.4549 0.4400
Br -0.1509 1.4045 2.1628
C -1.0866 -0.7489 0.5114
C -0.8828 -1.7507 1.4615
C -1.6690 -2.8937 1.4671
C -2.6594 -3.0193 0.5076
F -3.4235 -4.1223 0.5106
C -2.8904 -2.0488 -0.4476
C -2.0935 -0.9087 -0.4373
H 3.2507 3.3935 -2.1894
H 3.4519 3.3683 -0.4250
H 2.0537 4.1719 -1.1635
H 2.5447 1.6263 0.6621
H 1.6727 -0.5626 0.7702
H 1.1648 -0.4240 -0.9196
H -0.6009 1.1848 -0.2572
H -0.1195 -1.6264 2.2176
H -1.5300 -3.6756 2.1982
H -3.6755 -2.1865 -1.1755
H -2.2548 -0.1382 -1.1793

**CO/C=C/[C@H](C=O)[Si](C)(C)C, C8H16O2Si**

Vibrational wavenumbers, cm⁻¹: 23, 45, 62, 86, 109, 136, 151, 163, 168, 176, 200, 210, 218, 258, 263, 283, 314, 364, 417, 496, 610, 664, 681, 694, 704, 708, 758, 774, 820, 862, 867, 874, 958, 978, 994, 1068, 1120, 1132, 1184, 1192, 1230, 1270, 1289, 1292, 1299, 1330, 1377, 1422, 1455, 1458, 1459, 1466, 1471, 1476, 1477, 1502, 1516, 1703, 1757, 2894, 3017, 3026, 3029, 3030, 3048, 3083, 3109, 3110, 3110, 3112, 3119, 3122, 3162, 3177, 3194
Zero-point energy: 140.6 kcal/mol
Entropy at 298.15 K (vibrations below 60 cm^-1 counted as 60): 522.5 J/(mol K)
Rotational constants (GHz): 1.240, 0.561, 0.468

27
CO/C=C/[C@H](C=O)[Si](C)(C)C
C 2.3004 -1.3310 -2.8173
O 1.8318 -2.3458 -1.9522
C 0.7871 -2.0074 -1.1608
C 0.1566 -0.8307 -1.0946
C -0.9668 -0.5822 -0.1312
C -2.2061 -0.0983 -0.8118
O -3.3304 -0.2626 -0.3965
Si -0.4522 0.7029 1.1910
C -1.8466 0.9094 2.4065
C 1.0744 0.0476 2.0353
C -0.0838 2.3208 0.3325
H 3.1296 -1.7590 -3.3695
H 1.5171 -1.0186 -3.5106
H 2.6434 -0.4642 -2.2485
H 0.4972 -2.8421 -0.5370
H 0.4570 -0.0078 -1.7310
H -1.2215 -1.4866 0.4289
H -2.0369 0.4780 -1.7428
H -2.7690 1.2025 1.9053
H -2.0429 -0.0226 2.9377
H -1.6003 1.6726 3.1464
H 1.8877 -0.1000 1.3247
H 1.4165 0.7416 2.8045
H 0.8730 -0.9105 2.5169
H -0.9602 2.7015 -0.1943
H 0.2181 3.0774 1.0583
H 0.7269 2.2153 -0.3900

**CS(=O)(=O)[SiH2]OCCCl, C3H9ClO3SSi**

Vibrational wavenumbers, cm⁻¹: 29, 53, 75, 96, 143, 165, 198, 203, 232, 306, 332, 347, 452, 479, 559, 583, 695, 726, 745, 769, 856, 924, 944, 967, 974, 985, 1082, 1136, 1168, 1244, 1300, 1318, 1343, 1356, 1423, 1454, 1463, 1494, 1508, 2278, 2315, 3025, 3046, 3093, 3111, 3154, 3164, 3165
Zero-point energy: 80.7 kcal/mol
Entropy at 298.15 K (vibrations below 60 cm^-1 counted as 60): 454.7 J/(mol K)
Rotational constants (GHz): 1.571, 0.650, 0.552

18
CS(=O)(=O)[SiH2]OCCCl
C 1.2842 -1.6766 1.1583
S 1.7902 -0.5181 -0.0814
O 1.8111 0.7903 0.5420
O 2.9903 -1.0236 -0.7070
Si 0.2206 -0.4880 -1.6323
O -1.2160 -0.0975 -1.0017
C -1.6859 1.1843 -0.6134
C -1.3989 1.4829 0.8379
Cl -2.1424 0.2611 1.9039
H 0.3269 -1.3603 1.5683
H 2.0591 -1.6460 1.9228
H 1.2248 -2.6670 0.7146
H 0.7492 0.5176 -2.5666
H 0.1222 -1.8462 -2.1729
H -2.7583 1.1935 -0.7965
H -1.2172 1.9645 -1.2209
H -1.8274 2.4461 1.1027
H -0.3324 1.4832 1.0421